## Calculated bonds broken and formed (isolated molecules, 298.15 K, bond dissociation enthalpies in kJ/mol, machine-learned potential, ±2 kJ/mol)

CC(=O)c1cnc(O)cn1 + C (methane) → CC(C)=O (acetone) + Oc1cnccn1
Broken: C-C in CC(=O)c1cnc(O)cn1 401.6, C-H in C (methane) 438.0
Formed: C-C in CC(C)=O (acetone) 352.2, C-H in Oc1cnccn1 459.0
ΔH = 839.6 - 811.2 = 28.4 kJ/mol

CC(=O)c1cnc(S(C)(=O)=O)cn1 + S (hydrogen sulfide) → CC(=O)S + CS(=O)(=O)c1cnccn1
Broken: C-C in CC(=O)c1cnc(S(C)(=O)=O)cn1 389.7, S-H in S (hydrogen sulfide) 380.5
Formed: C-S in CC(=O)S 310.1, C-H in CS(=O)(=O)c1cnccn1 452.2
ΔH = 770.2 - 762.3 = 7.9 kJ/mol

CC(C)(C)c1cnc(C#N)cn1 + Cl (hydrogen chloride) → CC(C)(CCl)c1cnc(C#N)cn1 + [H][H] (hydrogen)
Broken: C-H in CC(C)(C)c1cnc(C#N)cn1 429.1, Cl-H in Cl (hydrogen chloride) 431.1
Formed: C-Cl in CC(C)(CCl)c1cnc(C#N)cn1 359.8, H-H in [H][H] (hydrogen) 435.4
ΔH = 860.2 - 795.2 = 65.0 kJ/mol